## Calculated reaction enthalpies from bond strengths (gas phase, 298.15 K, bond dissociation enthalpies in kcal/mol, ±0.5 kcal/mol)

O=CC(C=CCl)c1cccs1 + Br → Brc1cccs1 + O=CCC=CCl: ΔH 9.3 kcal/mol
  broken: C-C in O=CC(C=CCl)c1cccs1 85.5, Br-H in Br 87.2
  formed: C-Br in Brc1cccs1 83.7, C-H in O=CCC=CCl 79.7